**Geometry and vibrations, calculated (isolated molecules, Å, at the energy minimum)**

O=C1OC[C@@H]([N+](=O)[O-])[C@H]1OC(F)(F)F, C5H4F3NO5

18
O=C1OC[C@@H]([N+](=O)[O-])[C@H]1OC(F)(F)F C5H4F3NO5
O -0.1422 -2.7990 -0.1823
C 0.0926 -1.7101 -0.5914
O 0.2250 -1.3943 -1.8985
C 0.3910 0.0162 -2.0807
C 0.0825 0.6820 -0.7422
N -1.3688 1.0357 -0.6410
O -2.1628 0.1815 -1.0000
O -1.6423 2.1337 -0.1921
C 0.3733 -0.4531 0.2318
O -0.4054 -0.4510 1.4030
C 0.1838 0.1186 2.4775
F 0.5659 1.3753 2.2250
F 1.2755 -0.5453 2.8562
F -0.6809 0.1214 3.4619
H -0.2829 0.3366 -2.8690
H 1.4220 0.2150 -2.3687
H 0.6330 1.5954 -0.5547
H 1.4406 -0.4586 0.4652

Vibrational wavenumbers, cm⁻¹: 34, 41, 58, 65, 128, 160, 187, 232, 278, 346, 396, 440, 479, 535, 555, 630, 643, 669, 678, 711, 773, 830, 875, 901, 909, 1000, 1020, 1089, 1109, 1166, 1201, 1207, 1249, 1264, 1267, 1312, 1336, 1346, 1394, 1401, 1432, 1513, 1630, 1892, 3067, 3081, 3152, 3174
Zero-point energy: 69.8 kcal/mol
Entropy at 298.15 K (vibrations below 60 cm^-1 counted as 60): 461.7 J/(mol K)
Rotational constants (GHz): 1.014, 0.602, 0.466

COC(=O)[C@@H]1CCC[C@H](N)C1, C8H15NO2

26
COC(=O)[C@@H]1CCC[C@H](N)C1 C8H15NO2
C -2.3908 -0.9200 3.1495
O -1.2281 -0.6558 2.3584
C -1.4274 0.2142 1.3506
O -2.4922 0.7341 1.1331
C -0.1672 0.4190 0.5485
C -0.2863 1.6282 -0.3702
C 0.9814 1.8027 -1.1986
C 1.2973 0.5386 -1.9896
C 1.4217 -0.6680 -1.0722
N 1.6454 -1.8687 -1.8728
C 0.1485 -0.8464 -0.2580
H -3.1816 -1.3398 2.5334
H -2.0751 -1.6302 3.9051
H -2.7502 -0.0034 3.6099
H 0.6448 0.5771 1.2648
H -1.1445 1.4819 -1.0291
H -0.4927 2.5233 0.2171
H 0.8696 2.6500 -1.8754
H 1.8200 2.0375 -0.5361
H 0.4986 0.3359 -2.7080
H 2.2204 0.6644 -2.5607
H 2.2452 -0.4732 -0.3684
H 2.4889 -1.7691 -2.4234
H 1.7815 -2.6726 -1.2731
H 0.2464 -1.7022 0.4123
H -0.6737 -1.0575 -0.9472

Vibrational wavenumbers, cm⁻¹: 28, 89, 114, 156, 164, 191, 240, 262, 302, 310, 349, 387, 427, 468, 480, 529, 712, 768, 806, 851, 858, 893, 915, 926, 957, 990, 1042, 1060, 1077, 1091, 1118, 1132, 1173, 1186, 1205, 1219, 1236, 1268, 1282, 1294, 1310, 1346, 1351, 1359, 1382, 1410, 1417, 1429, 1479, 1489, 1492, 1496, 1498, 1509, 1511, 1655, 1792, 2940, 3021, 3025, 3028, 3035, 3047, 3064, 3071, 3084, 3085, 3096, 3145, 3177, 3493, 3579
Zero-point energy: 144.9 kcal/mol
Entropy at 298.15 K (vibrations below 60 cm^-1 counted as 60): 436.0 J/(mol K)
Rotational constants (GHz): 2.006, 0.645, 0.525